**Bond dissociation enthalpies (calculated, gas phase, 298.15 K, ±2 kJ/mol)**

CC(=O)COc1cccc(C#N)c1:

bond	radicals formed	bond dissociation enthalpy (kJ/mol)
C-O	[CH2]C(C)=O + N#Cc1cccc([O])c1	259
C-C	C[C]=O + [CH2]Oc1cccc(C#N)c1	335
C-C	[CH3] + N#Cc1cccc(OC[C]=O)c1	360
C-H	CC(=O)[CH]Oc1cccc(C#N)c1 + [H]	366
C-H	[CH2]C(=O)COc1cccc(C#N)c1 + [H]	402
C-O	CC(=O)C[O] + N#Cc1c[c]ccc1	423
C-H	CC(=O)COc1[c]ccc(C#N)c1 + [H]	474
C-H	CC(=O)COc1c[c]cc(C#N)c1 + [H]	475
C-H	CC(=O)COc1[c]c(C#N)ccc1 + [H]	481
C-H	CC(=O)COc1cc[c]c(C#N)c1 + [H]	484
C-C	CC(=O)COc1c[c]ccc1 + [C]#N	557

CC(=O)COc1cccc(C(=O)O)c1:

bond	radicals formed	bond dissociation enthalpy (kJ/mol)
C-O	[CH2]C(C)=O + [O]c1cccc(C(=O)O)c1	255
C-C	C[C]=O + [CH2]Oc1cccc(C(=O)O)c1	335
C-C	[CH3] + O=[C]COc1cccc(C(=O)O)c1	358
C-H	CC(=O)[CH]Oc1cccc(C(=O)O)c1 + [H]	364
C-H	[CH2]C(=O)COc1cccc(C(=O)O)c1 + [H]	401
C-O	CC(=O)C[O] + O=C(O)c1c[c]ccc1	423
C-C	CC(=O)COc1c[c]ccc1 + O=[C]O	446
O-H	CC(=O)COc1cccc(C([O])=O)c1 + [H]	459
C-O	CC(=O)COc1cccc([C]=O)c1 + [OH]	459
C-H	CC(=O)COc1[c]ccc(C(=O)O)c1 + [H]	473
C-H	CC(=O)COc1c[c]cc(C(=O)O)c1 + [H]	473
C-H	CC(=O)COc1[c]c(C(=O)O)ccc1 + [H]	477
C-H	CC(=O)COc1cc[c]c(C(=O)O)c1 + [H]	481

CC(=O)COc1cccc(C(F)(F)F)c1:

bond	radicals formed	bond dissociation enthalpy (kJ/mol)
C-O	[CH2]C(C)=O + [O]c1cccc(C(F)(F)F)c1	256
C-C	C[C]=O + [CH2]Oc1cccc(C(F)(F)F)c1	335
C-C	[CH3] + O=[C]COc1cccc(C(F)(F)F)c1	360
C-H	CC(=O)[CH]Oc1cccc(C(F)(F)F)c1 + [H]	372
C-H	[CH2]C(=O)COc1cccc(C(F)(F)F)c1 + [H]	401
C-O	CC(=O)C[O] + FC(F)(F)c1c[c]ccc1	423
C-C	CC(=O)COc1c[c]ccc1 + F[C](F)F	461
C-H	CC(=O)COc1[c]ccc(C(F)(F)F)c1 + [H]	474
C-H	CC(=O)COc1c[c]cc(C(F)(F)F)c1 + [H]	474
C-H	CC(=O)COc1[c]c(C(F)(F)F)ccc1 + [H]	478
C-H	CC(=O)COc1cc[c]c(C(F)(F)F)c1 + [H]	482
C-F	CC(=O)COc1cccc([C](F)F)c1 + [F]	497

CC(=O)COc1cccc(C2CC2)c1:

bond	radicals formed	bond dissociation enthalpy (kJ/mol)
C-O	[CH2]C(C)=O + [O]c1cccc(C2CC2)c1	250
C-C	C[C]=O + [CH2]Oc1cccc(C2CC2)c1	336
C-C	[CH3] + O=[C]COc1cccc(C2CC2)c1	360
C-H	CC(=O)[CH]Oc1cccc(C2CC2)c1 + [H]	361
C-H	[CH2]C(=O)COc1cccc(C2CC2)c1 + [H]	403
C-H	CC(=O)COc1cccc([C]2CC2)c1 + [H]	408
C-O	CC(=O)C[O] + [c]1cccc(C2CC2)c1	423
C-H	CC(=O)COc1cccc(C2[CH]C2)c1 + [H]	453
C-H	CC(=O)COc1c[c]cc(C2CC2)c1 + [H]	471
C-C	CC(=O)COc1c[c]ccc1 + [CH]1CC1	472
C-H	CC(=O)COc1cc[c]c(C2CC2)c1 + [H]	473
C-H	CC(=O)COc1[c]ccc(C2CC2)c1 + [H]	474
C-H	CC(=O)COc1[c]c(C2CC2)ccc1 + [H]	476

CC(=O)COc1cccc(CN)c1:

bond	radicals formed	bond dissociation enthalpy (kJ/mol)
C-O	[CH2]C(C)=O + NCc1cccc([O])c1	248
C-N	[CH2]c1cccc(OCC(C)=O)c1 + [NH2]	306
C-H	CC(=O)COc1cccc([CH]N)c1 + [H]	335
C-C	C[C]=O + [CH2]Oc1cccc(CN)c1	335
C-C	[CH3] + NCc1cccc(OC[C]=O)c1	358
C-H	CC(=O)[CH]Oc1cccc(CN)c1 + [H]	361
C-C	CC(=O)COc1c[c]ccc1 + [CH2]N	399
C-H	[CH2]C(=O)COc1cccc(CN)c1 + [H]	402
N-H	CC(=O)COc1cccc(C[NH])c1 + [H]	421
C-O	CC(=O)C[O] + NCc1c[c]ccc1	423
C-H	CC(=O)COc1[c]c(CN)ccc1 + [H]	470
C-H	CC(=O)COc1c[c]cc(CN)c1 + [H]	471
C-H	CC(=O)COc1[c]ccc(CN)c1 + [H]	473
C-H	CC(=O)COc1cc[c]c(CN)c1 + [H]	476

CC(=O)COc1cccc(Cc2ccccc2)c1:

bond	radicals formed	bond dissociation enthalpy (kJ/mol)
C-O	[CH2]C(C)=O + [O]c1cccc(Cc2ccccc2)c1	252
C-C	C[C]=O + [CH2]Oc1cccc(Cc2ccccc2)c1	339
C-H	CC(=O)COc1cccc([CH]c2ccccc2)c1 + [H]	347
C-C	[CH3] + O=[C]COc1cccc(Cc2ccccc2)c1	362
C-H	CC(=O)[CH]Oc1cccc(Cc2ccccc2)c1 + [H]	364
C-C	[CH2]c1cccc(OCC(C)=O)c1 + [c]1ccccc1	382
C-C	CC(=O)COc1c[c]ccc1 + [CH2]c1ccccc1	384
C-H	[CH2]C(=O)COc1cccc(Cc2ccccc2)c1 + [H]	403
C-O	CC(=O)C[O] + [c]1cccc(Cc2ccccc2)c1	427
C-H	CC(=O)COc1[c]c(Cc2ccccc2)ccc1 + [H]	468
C-H	CC(=O)COc1c[c]cc(Cc2ccccc2)c1 + [H]	471
C-H	CC(=O)COc1cccc(Cc2[c]cccc2)c1 + [H]	471
C-H	CC(=O)COc1cccc(Cc2c[c]ccc2)c1 + [H]	472
C-H	CC(=O)COc1cccc(Cc2cc[c]cc2)c1 + [H]	472
C-H	CC(=O)COc1cc[c]c(Cc2ccccc2)c1 + [H]	476
C-H	CC(=O)COc1[c]ccc(Cc2ccccc2)c1 + [H]	479